Computed acidities of OCC(Br)C1CC1 (gas phase, 298.15 K, ±0.4 kcal/mol)

| ion formed | atom | deprotonation enthalpy (kcal/mol) |
| --- | --- | --- |
| [O-]CC(Br)C1CC1 | O | 365.0 |